# Bond lengths and angles of Clc1ccccc1C#C[C@]1(CC[C@@]23CCN[C@@H]2CC3)CCOC1 (calculated, isolated molecules, atoms numbered as in the SMILES, hydrogens last)

bond: length (Å)
- Cl1-C2: 1.730
- C2:C3: 1.388
- C3:C4: 1.389
- C4:C5: 1.391
- C5:C6: 1.386
- C6:C7: 1.401
- C7-C8: 1.426
- C8#C9: 1.210
- C9-C10: 1.466
- C10-C11: 1.531
- C11-C12: 1.524
- C12-C13: 1.515
- C13-C14: 1.530
- C14-C15: 1.534
- C15-N16: 1.469
- N16-C17: 1.458
- C17-C18: 1.544
- C18-C19: 1.548
- C10-C20: 1.537
- C20-C21: 1.520
- C21-O22: 1.430
- O22-C23: 1.420
- C7:C2: 1.401
- C23-C10: 1.536
- C17-C13: 1.571
- C19-C13: 1.553
- C3-H24: 1.080
- C4-H25: 1.080
- C5-H26: 1.080
- C6-H27: 1.080
- C11-H28: 1.094
- C11-H29: 1.092
- C12-H30: 1.095
- C12-H31: 1.094
- C14-H32: 1.091
- C14-H33: 1.094
- C15-H34: 1.092
- C15-H35: 1.088
- N16-H36: 1.013
- C17-H37: 1.089
- C18-H38: 1.088
- C18-H39: 1.088
- C19-H40: 1.090
- C19-H41: 1.090
- C20-H42: 1.088
- C20-H43: 1.091
- C21-H44: 1.089
- C21-H45: 1.092
- C23-H46: 1.088
- C23-H47: 1.096

angle: value (degrees)
- Cl1-C2-C3: 118.7
- Cl1-C2-C7: 119.8
- C3-C2-C7: 121.4
- C2-C3-C4: 119.6
- C3-C4-C5: 120.1
- C4-C5-C6: 120.0
- C5-C6-C7: 121.0
- C6-C7-C8: 120.6
- C6-C7-C2: 117.9
- C8-C7-C2: 121.5
- C7-C8-C9: 179.6
- C8-C9-C10: 177.2
- C9-C10-C11: 109.8
- C9-C10-C20: 110.0